## Conformers (calculated, isolated molecules, atoms numbered as in the SMILES, hydrogens last, ±0.1 kcal/mol)

### C/C(=N\O)C(=O)O

conformer: shape, ΔE (kcal/mol)
- 1: C2-N3-O4-H11 180°; C1-C2-C5-O6 0°; C2-C5-O7-H12 0°; hydrogen bond O7-H···N3 2.02 Å, 0.00
- 2: C2-N3-O4-H11 -180°; C1-C2-C5-O6 174°; C2-C5-O7-H12 -179°, 3.74

### C/C(=N/O)C(C)C

- 1: C2-N3-O4-H11 -178°; C1-C2-C5-C6 -33°, 0.00
- 2: C2-N3-O4-H11 -180°; C1-C2-C5-C6 117°, 1.60

### C/C(=N\O)C(C)C

- 1: C2-N3-O4-H11 -180°; C1-C2-C5-C6 -62°, 0.00
- 2: C2-N3-O4-H11 179°; C1-C2-C5-C6 66°, 0.23

### C/C(=N\O)C(F)F

- 1: C2-N3-O4-H11 180°; C1-C2-C5-F6 -58°, 0.00
- 2: C2-N3-O4-H11 -180°; C1-C2-C5-F6 55°, 3.56

### C/C(=N/O)C1CC1

- 1: C2-N3-O4-H11 -179°; C1-C2-C5-C6 50°, 0.00
- 2: C2-N3-O4-H11 -180°; C1-C2-C5-C6 -144°, 1.70

### C/C(=N/O)C1CCC1

- 1: C2-N3-O4-H12 -178°; C1-C2-C5-C6 106°, 0.00
- 2: C2-N3-O4-H12 180°; C1-C2-C5-C6 125°, 1.56